## Acidities of C=Cc1ccnc(NC(C)=O)n1 (calculated, isolated molecules, 298.15 K, from a machine-learned potential, ±0.5 kcal/mol)

ion formed: atom, deprotonation enthalpy (kcal/mol)
C=Cc1ccnc([N-]C(C)=O)n1: N, 350.6
C=Cc1ccnc(NC([CH2-])=O)n1: C, 365.9